## Reaction enthalpies from bond strengths, computed (isolated molecules, 298.15 K, bond dissociation enthalpies in kJ/mol, ±1.8 kJ/mol)

COC[SiH3] + hydrogen peroxide, OO -> methanol, CO + OOC[SiH3]; broken C-O in COC[SiH3] 320, O-O in hydrogen peroxide, OO 210; formed C-O in methanol, CO 384, O-O in OOC[SiH3] 157; ΔH 530 - 541 = -11 kJ/mol